Calculated effects of one substituent (gas phase):

Length of the C-C bond

substituent: molecule, length of the C-C bond (Å)
methylsulfonyl: CN(CS(C)(=O)=O)C(=O)CC=O, 1.513
amino: CN(CN)C(=O)CC=O, 1.516
hydroxymethyl: CN(CCO)C(=O)CC=O, 1.516
chloro: CN(CCl)C(=O)CC=O, 1.517
methylthio: CSCN(C)C(=O)CC=O, 1.517
benzyl: CN(CCc1ccccc1)C(=O)CC=O, 1.517
nitro: CN(C[N+](=O)[O-])C(=O)CC=O, 1.518
carbamoyl: CN(CC(N)=O)C(=O)CC=O, 1.519
hydroxy: CN(CO)C(=O)CC=O, 1.519
mercapto: CN(CS)C(=O)CC=O, 1.520
acetamido: CC(=O)NCN(C)C(=O)CC=O, 1.521
trifluoromethyl: CN(CC(F)(F)F)C(=O)CC=O, 1.521
methoxymethyl: COCCN(C)C(=O)CC=O, 1.523
phenyl: CN(Cc1ccccc1)C(=O)CC=O, 1.523
aminomethyl: CN(CCN)C(=O)CC=O, 1.523
H: CN(C)C(=O)CC=O, 1.525
vinyl: C=CCN(C)C(=O)CC=O, 1.525
isopropyl: CC(C)CN(C)C(=O)CC=O, 1.525
cyclopropyl: CN(CC1CC1)C(=O)CC=O, 1.525
ethynyl: C#CCN(C)C(=O)CC=O, 1.525

Length of the C-N bond

substituent: molecule, length of the C-N bond (Å)
ethyl: CCN(C(=O)O)c1ccc(Cl)cc1, 1.358
H: O=C(O)Nc1ccc(Cl)cc1, 1.358
silyl: O=C(O)N([SiH3])c1ccc(Cl)cc1, 1.364
methyl: CN(C(=O)O)c1ccc(Cl)cc1, 1.364
cyanomethyl: N#CCN(C(=O)O)c1ccc(Cl)cc1, 1.367
nitro: O=C(O)N(c1ccc(Cl)cc1)[N+](=O)[O-], 1.441

Length of the C=O bond

substituent: molecule, length of the C=O bond (Å)
carboxy: CS(=O)(=O)NC(=O)NC(=O)O, 1.206
methoxy: CONC(=O)NS(C)(=O)=O, 1.208
H: CS(=O)(=O)NC(N)=O, 1.209
2-furyl: CS(=O)(=O)NC(=O)Nc1ccco1, 1.209
cyclopropyl: CS(=O)(=O)NC(=O)NC1CC1, 1.210
propargyl: C#CCNC(=O)NS(C)(=O)=O, 1.212